## Enthalpies of isomers (computed, isolated molecules, 298.15 K)

### C14H13NO3 (±1.2 kJ/mol)

isomer,relative enthalpy (kJ/mol)
CC#C[C@H]1CC[C@H](c2ccc([N+](=O)[O-])cc2)C1=O,2.6
CC#C[C@H]1CC[C@@H](c2ccc([N+](=O)[O-])cc2)C1=O,0.0

### C5H10O4 (±1.7 kJ/mol)

isomer,relative enthalpy (kJ/mol)
COCOCOCC=O,139.2
O=CCOCOCCO,114.4
COCOCC(=O)OC,58.2
COCCOCC(=O)O,35.4
COC(=O)COCCO,34.6
COCOCOC(C)=O,27.2
CCOCOCC(=O)O,3.5
CC(=O)OCOCCO,0.0

### C14H13NO4S (±4 kJ/mol)

isomer,relative enthalpy (kJ/mol)
C=Cc1cccc(CC(C)=O)c1S(=O)(=O)c1cocn1,266.6
CC(=O)c1coc(S(=O)(=O)c2cncc3c2CCC3)c1,221.1
Cc1cc(NC(=O)c2ccsc2)c(CO)c(C(=O)O)c1,0.0

### C7H10O (±0.8 kJ/mol)

isomer,relative enthalpy (kJ/mol)
CC#CCO/C=C\C,1.8
CC#CCO/C=C/C,0.0

### C6H10F3NO (±0.9 kJ/mol)

isomer,relative enthalpy (kJ/mol)
CN(C)[C@H]1C[C@H]1OC(F)(F)F,11.2
CN(C)[C@H]1C[C@@H]1OC(F)(F)F,0.0

### C15H24N5OPS2 (±1.4 kJ/mol)

isomer,relative enthalpy (kJ/mol)
C=C[C@H]1S[C@H]2C[C@H](C)[C@@H](N)[C@H](CC(=O)c3nnsn3)[C@@H]2N1P(C)C,16.8
C=C[C@H]1S[C@H]2C[C@@H](C)[C@@H](N)[C@@H](CC(=O)c3nnsn3)[C@H]2N1P(C)C,7.0
C=C[C@H]1S[C@H]2C[C@@H](C)[C@H](N)[C@H](CC(=O)c3nnsn3)[C@H]2N1P(C)C,4.2
C=C[C@H]1S[C@H]2C[C@H](C)[C@@H](N)[C@@H](CC(=O)c3nnsn3)[C@@H]2N1P(C)C,0.0

### C11H12O3 (±1 kJ/mol)

isomer,relative enthalpy (kJ/mol)
O=C(/C=C(/O)c1ccccc1)CCO,53.7
O=C(/C=C(\O)c1ccccc1)CCO,0.0

### C11H16N2S2 (±3 kJ/mol)

isomer,relative enthalpy (kJ/mol)
CS[C@H]1CCC[C@H](SC)c2cnncc21,95.8
CS[C@H](c1cccnc1)[C@@H]1CSC[C@@H]1N,0.0